Geometry, computed (isolated molecules, Å, at the energy minimum)

52
C18H29NO2SSi
H 4.171 6.452 -0.096
N 2.223 2.748 1.620
C 3.808 6.613 2.017
H 2.380 4.181 3.920
H -3.740 -2.946 -1.278
C 2.742 4.040 1.811
H -2.344 0.071 -1.506
C 3.780 5.965 0.785
C -3.548 -3.286 -2.296
H -2.162 1.561 -0.578
H 1.197 -2.191 0.997
C 1.693 1.897 2.543
H -3.680 -2.434 -2.965
H -1.752 -5.079 -0.225
H -4.302 -4.032 -2.551
H -3.739 0.802 -0.727
C 3.302 5.965 3.136
H 0.433 -2.999 -2.038
C -2.425 -0.230 0.642
C -0.948 -0.471 0.971
H -0.683 -1.782 -2.659
C -1.461 -4.510 -4.189
C 3.251 4.688 0.683
H 3.231 4.185 -0.276
H -2.128 -5.315 -4.501
H -0.137 -0.339 -1.024
H 1.152 -0.113 2.801
H -0.908 -1.207 1.782
H -2.883 0.261 1.503
S 2.243 -0.055 0.667
H 4.221 7.608 2.100
H 1.753 -1.920 -0.659
C -0.188 -1.070 -0.207
Si -1.826 -3.989 -2.433
C -2.675 0.600 -0.612
H -0.857 1.221 2.290
H -0.437 -4.872 -4.293
H -0.254 1.555 0.668
H -0.599 -5.834 -1.326
H -1.596 -3.681 -4.884
C 1.156 0.592 1.969
H 2.261 2.396 0.675
C -1.604 -5.415 -1.252
O -0.910 -2.210 -0.641
H 3.320 6.457 4.098
H -2.916 -1.195 0.529
C 1.230 -1.466 0.182
C 2.768 4.682 3.050
O 1.577 2.140 3.729
C -0.272 0.807 1.465
H -2.316 -6.216 -1.454
C -0.600 -2.632 -1.966

Structure: CC[C@@H]1C[C@H](C(=O)Nc2ccccc2)SC[C@H]1OC[Si](C)(C)C

44
C16H22N2O2S2
N -1.221 2.827 0.752
H 1.656 -1.551 1.540
C -0.504 -1.739 -2.091
C 0.105 -1.197 -0.817
H 3.167 -1.744 0.689
H 1.402 0.114 -1.901
H 0.162 -2.005 -0.087
H 4.143 0.162 2.037
C 1.498 -0.620 -1.098
C 2.125 0.036 0.135
C 2.531 -1.004 1.182
C -1.794 -3.662 -3.190
C 1.190 1.123 0.679
S -2.836 0.743 1.260
H -0.116 -0.211 1.750
S -2.017 -5.175 -1.207
C -2.325 -4.874 -2.853
O -0.496 -1.109 -3.130
C -0.805 5.204 0.483
C -2.188 -0.569 0.168
H -1.387 5.869 1.118
C -1.223 1.569 1.472
C -0.567 3.919 1.236
H -1.060 1.799 2.522
C -0.806 -0.096 -0.263
N -1.217 -3.774 -0.934
H -1.829 -3.200 -4.163
H -1.332 5.054 -0.456
H 0.154 5.679 0.291
H 1.603 1.597 1.569
H -2.121 -1.504 0.723
O 0.157 3.862 2.215
H -2.875 -0.701 -0.666
C -0.190 0.556 0.969
C -1.171 -3.074 -2.058
H 2.646 0.249 2.958
H -0.914 0.670 -1.040
H 2.151 -1.414 -1.467
H 3.636 -1.200 3.035
C 3.279 -0.415 2.371
H 1.091 1.909 -0.075
H -2.859 -5.572 -3.476
H -1.890 2.940 0.011
H 3.045 0.530 -0.193

Structure: CC[C@@H]1C[C@@H]2[C@H](CS[C@@H]2NC(C)=O)[C@@H](C(=O)c2ccsn2)C1

41
C12H22FN3O3
H -2.574 -3.012 1.077
O -2.423 2.777 0.692
C -1.212 -4.129 -0.155
F 3.746 3.066 -1.300
H -0.986 0.198 -2.374
C -1.380 1.444 -0.735
N -2.151 1.458 0.284
H 0.572 -2.324 -0.459
N 1.246 0.713 -0.218
H 1.188 2.090 1.347
H -3.021 2.640 1.429
H -0.152 2.445 -2.178
H -1.698 -3.961 -1.114
H 0.090 0.750 1.510
H 1.025 -0.631 -1.727
H 1.322 -1.380 1.584
H -0.142 -4.248 -0.334
C -1.508 -3.016 0.844
H -1.571 -5.081 0.231
O 2.156 1.215 -2.236
H -1.882 -1.832 -1.619
H 3.097 0.360 1.691
C -1.865 -1.072 -0.836
H -1.707 3.232 -1.837
C 1.102 1.012 1.208
C -0.871 2.686 -1.399
H -1.331 -0.929 1.223
H -0.986 -3.222 1.781
C -1.138 -1.611 0.391
O 1.743 -1.035 2.394
C -0.986 0.097 -1.288
C 2.092 0.300 2.125
H -0.414 3.352 -0.668
H 2.112 0.829 3.079
H -2.887 -0.767 -0.621
C 2.074 1.418 -1.038
C 0.456 -0.344 -0.848
H 3.466 2.157 0.461
N 0.292 -1.494 0.047
C 2.887 2.530 -0.382
H 2.220 3.321 -0.033

Structure: CC[C@@H]1C[C@@H](/C(C)=N/O)[C@@H](N(CCO)C(=O)CF)N1

37
C12H23NO
H -0.897 -2.019 0.051
H 1.437 1.614 3.395
H -0.150 1.625 -0.827
H -3.632 1.984 -1.988
C -1.067 0.716 0.848
H 1.271 -3.146 -0.389
H -1.018 -0.221 -3.284
C -1.943 0.710 -1.534
H -1.651 -0.177 1.109
C 0.278 -0.465 -0.911
C 1.435 -0.355 0.087
C -2.817 1.935 -1.266
C 2.078 -0.161 2.495
H -3.261 1.920 -0.272
N 3.190 0.961 4.339
H -2.541 -0.181 -1.319
C 0.945 -0.295 1.528
C 2.194 0.843 3.366
H -2.443 0.748 -3.639
H 0.699 -0.324 -1.910
H -2.230 2.851 -1.360
C 0.557 -2.992 -1.195
O 0.069 0.809 1.688
H 2.827 -0.946 2.460
C -1.556 0.685 -3.009
C -0.699 0.695 -0.634
H 3.449 1.912 4.539
H 0.384 -1.215 1.756
H 4.006 0.397 4.165
C -0.398 -1.841 -0.903
H 0.008 -3.924 -1.327
H 1.122 -2.805 -2.110
H -1.185 -1.845 -1.659
H 2.135 -1.184 -0.028
H 1.992 0.566 -0.103
H -1.668 1.589 1.086
H -0.917 1.538 -3.247

Structure: CC[C@@H]1C[C@@H](/C=C/N)OC[C@@H]1C(C)C

37
C12H23NO
H -3.008 -0.271 0.272
C -0.992 0.269 -0.237
H -0.087 -2.151 3.042
H 2.949 -1.597 -1.894
H 0.434 -1.404 -2.906
H -3.304 1.109 -1.775
H -0.399 1.190 -0.281
H -2.402 1.120 1.144
H 4.377 -0.757 -2.219
H -0.118 1.978 1.760
H 0.345 1.538 3.400
H -0.918 -1.606 0.783
H -1.342 -0.035 2.529
C -0.328 -0.681 0.773
H 1.413 -1.221 3.034
C -3.106 1.588 -0.818
C 0.374 1.213 2.360
C 0.334 -1.154 3.178
H 0.162 -0.853 4.211
H 0.884 1.391 -2.369
H 3.252 1.214 -2.666
H -4.060 1.931 -0.419
H 1.519 -1.808 0.913
C 2.673 0.328 -2.441
N 3.396 -0.852 -2.407
C -2.418 0.645 0.163
C 1.062 -1.059 0.271
H 1.712 -0.177 0.246
H -1.575 -1.277 -1.615
C -0.301 -0.149 2.218
C 0.467 -0.777 -2.012
O 1.018 -1.655 -1.018
C 1.345 0.418 -2.274
C -0.947 -0.381 -1.620
H -1.342 0.294 -2.381
H -2.488 2.467 -1.006
H 1.421 1.171 2.058

Structure: CC[C@@H]1C[C@@H](/C=C\N)OC[C@H]1C(C)C

37
C12H23NO
H 3.574 2.717 0.433
H -1.644 1.944 -0.775
C 0.337 -2.347 -0.890
H 1.669 1.438 2.467
C 0.416 -0.823 -0.894
C -0.708 1.390 -0.831
H 3.532 2.801 3.370
H 2.293 -0.707 0.157
C -0.952 -0.113 -0.963
C -3.423 -0.085 -0.472
H -1.019 -0.994 1.836
C -2.070 -0.657 -0.049
H -1.324 -0.258 -1.984
H -1.730 0.608 1.685
H -1.393 -2.632 -2.182
H -3.596 -0.218 -1.541
H 0.937 -0.533 -1.817
H -0.166 1.738 -1.721
H -2.120 -1.736 -0.225
H 4.436 3.737 2.338
H 1.849 1.564 -0.609
H -0.171 -2.685 0.017
C 3.184 2.445 1.407
C 2.072 1.712 1.497
C -0.346 -2.929 -2.120
H -3.495 0.979 -0.248
C 1.344 1.206 0.301
H -4.230 -0.584 0.065
C -1.876 -0.445 1.451
H 0.148 -2.589 -3.032
O 0.026 1.748 0.326
H 0.895 -0.671 1.219
N 3.988 2.847 2.473
C 1.278 -0.315 0.261
H -0.312 -4.018 -2.109
H 1.356 -2.736 -0.827
H -2.759 -0.799 1.986

Structure: CC[C@@H]1C[C@H](/C=C/N)OC[C@@H]1C(C)C